**Vibrations (calculated, gas phase, harmonic)**

**CC(=O)c1ccccc1C(=O)N[C@H]1[C@H]2O[C@H]2[C@@H](N)[C@@]1(N)C(C)(C)C, C18H25N3O3**

Frequencies (harmonic, cm-1): 16, 32, 39, 62, 64, 98, 108, 124, 130, 169, 177, 182, 224, 226, 230, 251, 256, 263, 280, 292, 305, 317, 321, 329, 343, 356, 374, 390, 401, 409, 412, 419, 509, 513, 529, 545, 575, 588, 597, 608, 614, 649, 664, 699, 731, 749, 776, 798, 806, 811, 814, 872, 875, 890, 905, 917, 946, 950, 956, 968, 980, 984, 998, 1010, 1025, 1034, 1039, 1056, 1059, 1070, 1083, 1090, 1103, 1112, 1127, 1152, 1168, 1178, 1194, 1216, 1248, 1250, 1258, 1261, 1268, 1273, 1287, 1309, 1311, 1324, 1334, 1351, 1388, 1389, 1395, 1402, 1426, 1428, 1453, 1473, 1480, 1491, 1492, 1501, 1504, 1512, 1517, 1520, 1532, 1548, 1620, 1641, 1662, 1666, 1720, 1746, 3026, 3030, 3043, 3055, 3076, 3095, 3100, 3102, 3111, 3120, 3126, 3142, 3150, 3164, 3176, 3181, 3189, 3191, 3203, 3211, 3488, 3504, 3572, 3591, 3618
Zero-point energy: 260.7 kcal/mol
Entropy at 298.15 K (vibrations below 60 cm^-1 counted as 60): 659.9 J/(mol K)
Rotational constants (GHz): 0.424, 0.151, 0.146

**CC(=O)c1ccccc1[C@H](C)c1ccccn1, C15H15NO**

Frequencies (harmonic, cm-1): 22, 45, 65, 69, 114, 150, 166, 185, 213, 231, 239, 262, 310, 369, 391, 410, 417, 474, 528, 562, 590, 598, 609, 633, 654, 718, 760, 765, 771, 781, 825, 834, 894, 915, 972, 976, 982, 999, 1008, 1015, 1016, 1040, 1059, 1066, 1072, 1091, 1094, 1124, 1154, 1167, 1182, 1216, 1227, 1270, 1273, 1297, 1316, 1326, 1366, 1383, 1393, 1409, 1470, 1477, 1479, 1488, 1494, 1507, 1514, 1524, 1616, 1619, 1639, 1648, 1735, 3043, 3049, 3115, 3123, 3134, 3151, 3163, 3168, 3183, 3188, 3194, 3203, 3207, 3210, 3213
Zero-point energy: 165.3 kcal/mol
Entropy at 298.15 K (vibrations below 60 cm^-1 counted as 60): 514.8 J/(mol K)
Rotational constants (GHz): 0.747, 0.352, 0.292